## Calculated proton affinities (gas phase, 298.15 K, from a machine-learned potential, ±2 kJ/mol)

### C=Cc1ccc(NC(C)=O)cc1

ion formed: atom; proton affinity (kJ/mol)
C=Cc1ccc(NC(C)=[OH+])cc1: O; 901.7

### C=Cc1ccc(OP(=O)(OC)OC)cc1

C=Cc1ccc(OP(=[OH+])(OC)OC)cc1: O; 890.3
C=Cc1ccc([OH+]P(=O)(OC)OC)cc1: O; 769.4
C=Cc1ccc(OP(=O)(OC)[OH+]C)cc1: O; 768.3

### CC(=O)Cc1ccc(Br)cc1

CC(=[OH+])Cc1ccc(Br)cc1: O; 842.5

### CC(=O)Cc1ccc(C(F)(F)F)cc1

CC(=[OH+])Cc1ccc(C(F)(F)F)cc1: O; 830.5

### CC(=O)Cc1ccc(CC#N)cc1

CC(=[OH+])Cc1ccc(CC#N)cc1: O; 838.4
CC(=O)Cc1ccc(CC#[NH+])cc1: N; 811.9